Distorted molecules: calculated positions (nm) and forces (kJ/mol/nm, ±9); atoms in the order of the SMILES, hydrogens last

FC(F)(F)OC1CCCCC1

Energy above the relaxed shape: 74.1 kJ/mol

| atom | x (nm) | y (nm) | z (nm) | Fx (kJ/mol/nm) | Fy (kJ/mol/nm) | Fz (kJ/mol/nm) |
| --- | --- | --- | --- | --- | --- | --- |
| F1 | -0.3115 | 0.0008 | -0.1483 | 119 | -1100 | -247 |
| C2 | -0.2524 | 0.1183 | -0.1213 | 6019 | -5607 | -1240 |
| F3 | -0.1863 | 0.1531 | -0.2328 | 826 | -229 | -717 |
| F4 | -0.3359 | 0.1970 | -0.1027 | -7946 | 7492 | 1755 |
| O5 | -0.1739 | 0.1131 | -0.0140 | 1030 | -630 | 359 |
| C6 | -0.0612 | 0.0219 | -0.0233 | -105 | 136 | 77 |
| C7 | -0.0624 | -0.0651 | 0.1006 | 3 | -44 | -9 |
| C8 | 0.0585 | -0.1582 | 0.1012 | -7 | -6 | 11 |
| C9 | 0.1886 | -0.0793 | 0.0898 | 9 | -22 | 1 |
| C10 | 0.1878 | 0.0093 | -0.0342 | 4 | 46 | -13 |
| C11 | 0.0667 | 0.1023 | -0.0348 | 31 | -72 | 2 |
| H12 | -0.0742 | -0.0405 | -0.1120 | -6 | 3 | 0 |
| H13 | -0.0599 | 0.0002 | 0.1882 | 1 | 1 | 3 |
| H14 | -0.1557 | -0.1215 | 0.1045 | 23 | 13 | -4 |
| H15 | 0.0510 | -0.2277 | 0.0170 | 0 | 6 | 1 |
| H16 | 0.0580 | -0.2185 | 0.1919 | 8 | -7 | 7 |
| H17 | 0.2738 | -0.1474 | 0.0872 | -5 | 6 | -1 |
| H18 | 0.2004 | -0.0167 | 0.1787 | -1 | 9 | 7 |
| H19 | 0.1856 | -0.0537 | -0.1236 | -5 | -1 | 6 |
| H20 | 0.2793 | 0.0684 | -0.0397 | 6 | -11 | -1 |
| H21 | 0.0716 | 0.1706 | 0.0503 | 2 | 11 | 17 |
| H22 | 0.0641 | 0.1627 | -0.1254 | -8 | 6 | -16 |

COC(=O)/C=C\C=C\C(=O)OC

Energy above the relaxed shape: 36.2 kJ/mol

| atom | x (nm) | y (nm) | z (nm) | Fx (kJ/mol/nm) | Fy (kJ/mol/nm) | Fz (kJ/mol/nm) |
| --- | --- | --- | --- | --- | --- | --- |
| C1 | 0.4140 | -0.1852 | 0.1776 | 1 | 25 | -26 |
| O2 | 0.3420 | -0.0635 | 0.1999 | 7 | 13 | 15 |
| C3 | 0.2290 | -0.0519 | 0.1277 | 24 | -69 | -22 |
| O4 | 0.1911 | -0.1368 | 0.0508 | 12 | 15 | 16 |
| C5 | 0.1633 | 0.0768 | 0.1582 | -87 | -6 | -60 |
| C6 | 0.0480 | 0.1196 | 0.1037 | -68 | 104 | 12 |
| C7 | -0.0340 | 0.0502 | 0.0064 | 2440 | -1966 | 536 |
| C8 | -0.1439 | 0.0957 | -0.0431 | -3097 | 5610 | 1132 |
| C9 | -0.2309 | 0.0349 | -0.1390 | -271 | -1124 | -832 |
| O10 | -0.2076 | -0.0734 | -0.1864 | -226 | -406 | -399 |
| O11 | -0.3390 | 0.1085 | -0.1705 | 212 | 98 | 193 |
| C12 | -0.4255 | 0.0473 | -0.2668 | 31 | -41 | 25 |
| H13 | 0.5008 | -0.1798 | 0.2420 | 7 | 1 | 13 |
| H14 | 0.4438 | -0.1927 | 0.0733 | -3 | -4 | 1 |
| H15 | 0.3521 | -0.2708 | 0.2030 | -13 | -15 | 7 |
| H16 | 0.2145 | 0.1389 | 0.2302 | -7 | 10 | -1 |
| H17 | 0.0116 | 0.2166 | 0.1356 | -29 | 23 | -5 |
| H18 | -0.0031 | -0.0469 | -0.0292 | 302 | -129 | 134 |
| H19 | -0.1813 | 0.2026 | -0.0066 | 743 | -2162 | -745 |
| H20 | -0.5066 | 0.1176 | -0.2818 | 14 | 10 | 6 |
| H21 | -0.4631 | -0.0474 | -0.2288 | 12 | 10 | -7 |
| H22 | -0.3719 | 0.0296 | -0.3597 | -3 | 0 | 7 |